Computed electron affinities of radicals (gas phase, 298.15 K, machine-learned potential, ±0.5 kcal/mol)

radical,anion,electron affinity (kcal/mol)
CCC1[N]C1[Si](C)(C)C,CCC1[N-]C1[Si](C)(C)C,24.6
[S]c1ccc(Cc2ccccc2)nn1,[S-]c1ccc(Cc2ccccc2)nn1,66.6
[NH]C(=O)C1CCCC(C2CC2)O1,[NH-]C(=O)C1CCCC(C2CC2)O1,70.2